# Arch cut from different solids and heated, 1.5 ps at each temperature, calculated

| cut from | atoms | 300 K | 700 K | 1100 K | 1600 K | 2200 K |
| --- | --- | --- | --- | --- | --- | --- |
| diamond | C39H54 | holds its shape | holds its shape | holds its shape | holds its shape | holds its shape |
| silicon carbide | C21H68Si21 | holds its shape | holds its shape | bends but holds | bends but holds | holds its shape |
| lithium fluoride | Li16F16 | bends but holds | bends but holds | rearranges | loses its order | loses its order |
| silver | Ag34 | loses its shape without heat | loses its shape without heat | loses its shape without heat | loses its shape without heat | loses its shape without heat |
| potassium bromide | K17Br17 | loses its shape without heat | loses its shape without heat | loses its shape without heat | loses its shape without heat | loses its shape without heat |
| lithium fluoride | Li20F20 | loses its shape without heat | loses its shape without heat | loses its shape without heat | loses its shape without heat | loses its shape without heat |
| diamond | C23H38 | bends but holds | holds its shape | holds its shape | holds its shape | bends but holds |
| copper | Cu26 | loses its shape without heat | loses its shape without heat | loses its shape without heat | loses its shape without heat | loses its shape without heat |
| silver | Ag40 | loses its shape without heat | loses its shape without heat | loses its shape without heat | loses its shape without heat | loses its shape without heat |
| diamond | C54H66 | holds its shape | holds its shape | holds its shape | holds its shape | holds its shape |
| diamond | C39H60 | holds its shape | holds its shape | holds its shape | holds its shape | holds its shape |
| table salt | Na23Cl23 | bends but holds | rearranges | loses its order | loses its order | loses its order |
| potassium bromide | K17Br17 | loses its shape without heat | loses its shape without heat | loses its shape without heat | loses its shape without heat | loses its shape without heat |
| table salt | Na16Cl16 | loses its shape without heat | loses its shape without heat | loses its shape without heat | loses its shape without heat | loses its shape without heat |
| silver | Ag34 | loses its shape without heat | loses its shape without heat | loses its shape without heat | loses its shape without heat | loses its shape without heat |
| calcium oxide | Ca16O16 | bends but holds | bends but holds | bends but holds | bends but holds | bends but holds |
| silicon carbide | C18H56Si18 | holds its shape | holds its shape | holds its shape | bends but holds | bends but holds |
| copper | Cu30 | loses its shape without heat | loses its shape without heat | loses its shape without heat | loses its shape without heat | loses its shape without heat |
| germanium | Ge12H22 | holds its shape | holds its shape | holds its shape | holds its shape | bends but holds |
| table salt | Na20Cl20 | holds its shape | bends but holds | rearranges | loses its order | loses its order and sheds a piece |
| germanium | Ge12H22 | holds its shape | holds its shape | holds its shape | holds its shape | bends but holds |
| silver | Ag34 | loses its shape without heat | loses its shape without heat | loses its shape without heat | loses its shape without heat | loses its shape without heat |
| silicon carbide | C19H60Si18 | holds its shape | holds its shape | holds its shape | holds its shape | bends but holds |
| germanium | Ge49H60 | holds its shape | holds its shape | holds its shape | holds its shape | breaks up |
| silicon | H64Si50 | holds its shape | holds its shape | holds its shape | bends but holds | bends but holds |
| copper | Cu46 | loses its shape without heat | loses its shape without heat | loses its shape without heat | loses its shape without heat | loses its shape without heat |
| magnesium oxide | Mg26O26 | bends but holds | holds its shape | holds its shape | bends but holds | bends but holds |
| table salt | Na13Cl13 | bends but holds | bends but holds | bends but holds | rearranges | loses its order and sheds a piece |
| zinc sulfide | Zn13S13 | loses its shape without heat | loses its shape without heat | loses its shape without heat | loses its shape without heat | loses its shape without heat |
| silicon | H76Si63 | holds its shape | holds its shape | holds its shape | holds its shape | holds its shape |
| lithium fluoride | Li20F20 | loses its shape without heat | loses its shape without heat | loses its shape without heat | loses its shape without heat | loses its shape without heat |
| silicon | H68Si42 | holds its shape | holds its shape | holds its shape | holds its shape | holds its shape |
| silicon | H48Si28 | holds its shape | holds its shape | bends but holds | bends but holds | bends but holds |
| copper chloride | Cu13Cl13 | loses its shape without heat | loses its shape without heat | loses its shape without heat | loses its shape without heat | loses its shape without heat |
| calcium oxide | Ca18O18 | loses its shape without heat | loses its shape without heat | loses its shape without heat | loses its shape without heat | loses its shape without heat |
| silicon | H22Si12 | holds its shape | holds its shape | holds its shape | holds its shape | bends but holds |
| copper | Cu30 | loses its shape without heat | loses its shape without heat | loses its shape without heat | loses its shape without heat | loses its shape without heat |
| germanium | Ge43H68 | holds its shape | holds its shape | holds its shape | bends but holds | bends but holds |
| silicon carbide | C10H38Si10 | holds its shape | holds its shape | bends but holds | bends but holds | holds its shape |

---

# Boat cut from lithium fluoride, Li17F17, heated, 1.5 ps at each temperature

temperature (K)  bonds left from before heating  pieces  outcome
300              95%                             1       bends but holds
700              80%                             1       rearranges
1100             55%                             1       loses its order and draws into a ball
1600             32%                             1       loses its order
2200             29%                             2       loses its order and sheds a piece

Pieces at the end of 2200 K: Li14F14 and Li3F3

---

# Cup cut from silicon, H68Si62, heated, 1.5 ps at each temperature

| temperature (K) | bonds left from before heating | pieces | outcome |
| --- | --- | --- | --- |
| 300 | 100% | 1 | holds its shape |
| 700 | 100% | 1 | holds its shape |
| 1100 | 100% | 1 | holds its shape |
| 1600 | 100% | 1 | holds its shape |
| 2200 | 100% | 1 | holds its shape |

---

# Cup cut from zinc oxide, Zn17O17

Root-mean-square spreads of the atoms along three axes (Å): as cut 2.8 × 2.7 × 2.1, relaxed 3.3 × 2.7 × 1.4

Energy released: 33.4 eV, ±2%

As cut (Å):
O -5.70 -1.15 5.66
O -5.68 1.14 3.40
Zn -4.56 -2.26 2.27
Zn -4.54 -2.28 6.82
Zn -4.55 0.02 4.57
Zn -4.54 2.24 2.26
O -3.41 -3.41 1.15
O -3.42 -3.43 5.67
O -3.41 -1.15 3.41
O -3.42 1.13 1.09
O -3.39 3.43 3.45
Zn -2.29 -4.54 2.28
Zn -2.27 -4.56 6.82
Zn -2.27 -2.27 0.00
Zn -2.27 2.26 -0.02
Zn -2.27 4.56 2.29
Zn -2.27 4.56 6.86
O -1.12 -3.41 3.42
O -1.12 -1.13 1.12
O -1.18 3.42 1.13
O -1.14 3.40 5.68
Zn -0.02 -4.58 4.54
Zn 0.00 0.00 0.01
Zn 0.03 4.56 4.53
O 1.14 -3.44 5.73
O 1.15 1.16 1.14
O 1.12 3.44 3.40
Zn 2.27 -2.31 4.53
Zn 2.25 0.00 2.29
Zn 2.28 0.03 6.82
Zn 2.30 2.25 4.57
O 3.37 -1.12 1.14
O 3.40 -1.14 5.70
O 3.38 1.16 3.41

Relaxed (Å):
O -6.60 -1.40 6.30
O -6.71 1.16 3.74
Zn -4.26 -1.15 2.46
Zn -5.07 -2.12 5.65
Zn -6.71 -0.12 5.06
Zn -4.81 1.37 3.29
O -2.86 -2.45 2.13
O -3.69 -3.26 5.30
O -4.93 -0.59 4.08
O -4.22 0.50 1.53
O -3.67 2.79 3.68
Zn -2.59 -3.32 3.77
Zn -2.39 -4.24 6.35
Zn -1.74 -1.37 1.24
Zn -2.74 1.28 0.82
Zn -2.21 3.46 2.68
Zn -2.94 3.57 5.30
O -1.27 -4.32 4.67
O -1.11 0.10 0.51
O -1.59 2.75 1.07
O -1.45 4.35 4.18
Zn 0.48 -4.41 4.40
Zn -0.06 1.64 1.14
Zn 0.33 4.25 4.22
O 2.19 -4.46 4.09
O 1.61 1.59 1.84
O 2.05 4.05 4.13
Zn 3.13 -2.99 3.70
Zn 2.67 0.12 2.10
Zn 4.45 -0.38 3.95
Zn 2.68 2.57 3.31
O 3.35 -1.53 2.56
O 4.59 -2.05 4.65
O 3.95 1.20 3.26

---

# Dog cut from diamond, C28H36, heated, 1.5 ps at each temperature

| temperature (K) | bonds left from before heating | pieces | outcome |
| --- | --- | --- | --- |
| 300 | 100% | 1 | holds its shape |
| 700 | 100% | 1 | holds its shape |
| 1100 | 100% | 1 | holds its shape |
| 1600 | 100% | 1 | holds its shape |
| 2200 | 100% | 1 | holds its shape |

---

# Heart cut from gold, Au36

Root-mean-square spreads of the atoms along three axes (Å): as cut 3.3 × 3.2 × 1.3, relaxed 3.0 × 2.2 × 1.7

Energy released: 9.6 eV, error not measured